**Enthalpies of isomers, computed (gas phase, 298.15 K)**

C6H8F3NO2 (±0.5 kcal/mol)

| isomer | enthalpy above the lowest of these (kcal/mol) |
| --- | --- |
| COC(=O)C/N=C/CC(F)(F)F | 0.0 |
| C/N=C(\COC(C)=O)C(F)(F)F | 3.2 |
| C/N=C(\CC(=O)OC)C(F)(F)F | 3.8 |
| C/N=C(\C[C@@H]1CO1)OC(F)(F)F | 31.0 |
| C/N=C(\COC(F)(F)F)[C@@H]1CO1 | 38.0 |

C12H12O (±0.2 kcal/mol)

| isomer | enthalpy above the lowest of these (kcal/mol) |
| --- | --- |
| Cc1ccc(C2=C[C@@H]2[C@H]2CO2)cc1 | 0.0 |
| Cc1ccc(C2=C[C@@H]2[C@@H]2CO2)cc1 | 0.2 |

C9H11NO (±0.2 kcal/mol)

| isomer | enthalpy above the lowest of these (kcal/mol) |
| --- | --- |
| CC#C/C(=C/C(N)=O)C1CC1 | 0.0 |
| CC#C/C(=C\C(N)=O)C1CC1 | 1.0 |

C8H6F3NO2 (±0.6 kcal/mol)

| isomer | enthalpy above the lowest of these (kcal/mol) |
| --- | --- |
| CC(=O)Oc1ccnc(C(F)(F)F)c1 | 0.0 |
| CC(=O)Oc1cncc(C(F)(F)F)c1 | 2.0 |
| COC(=O)c1ccc(C(F)(F)F)cn1 | 2.8 |
| COC(=O)c1cnccc1C(F)(F)F | 6.3 |
| COC(=O)c1ncccc1C(F)(F)F | 7.4 |
| O=C1N[C@@H](C(F)(F)F)[C@@H]1c1ccco1 | 22.2 |
| N#C[C@@](O)(Cc1ccco1)C(F)(F)F | 28.8 |
| O=[N+]([O-])c1cccc(CC(F)(F)F)c1 | 57.3 |

C12H13NO2S (±0.3 kcal/mol)

| isomer | enthalpy above the lowest of these (kcal/mol) |
| --- | --- |
| CS(=O)(=O)[C@@H]1CC[C@H]1c1ccc(C#N)cc1 | 0.0 |
| CS(=O)(=O)[C@@H]1CC[C@@H]1c1ccc(C#N)cc1 | 2.2 |

C10H13BO3 (±0.2 kcal/mol)

| isomer | enthalpy above the lowest of these (kcal/mol) |
| --- | --- |
| OB(O)CO/C=C/Cc1ccccc1 | 0.0 |
| OB(O)CO/C=C\Cc1ccccc1 | 0.5 |

C10H15N2O2P (±0.7 kcal/mol)

| isomer | enthalpy above the lowest of these (kcal/mol) |
| --- | --- |
| COc1ccc(NC(=O)NP(C)C)cc1 | 0.0 |
| CP(C)[C@@H](Nc1ccc(N)cc1)C(=O)O | 2.6 |
| CC(=O)NCOc1cccnc1P(C)C | 14.5 |
| CP(C)[C@@]1(C=O)CCCc2onnc2C1 | 55.7 |

C10H10ClNO2S (±0.2 kcal/mol)

| isomer | enthalpy above the lowest of these (kcal/mol) |
| --- | --- |
| O=C(O[C@@H]1CNS[C@H]1Cl)c1ccccc1 | 0.0 |
| O=C(O[C@@H]1CNS[C@@H]1Cl)c1ccccc1 | 0.7 |